Conformers (calculated, gas phase, atoms numbered as in the SMILES, hydrogens last, from a machine-learned potential, ±0.004 eV):

C[C@@H]1C[C@@]2(C(N)=O)CCC[C@@H]2C[C@@H]1N(C)C

conformer	shape	ΔE (eV)
1	C3-C4-C5-N6 58°; C4-C5-N6-H23 179°; C12-C13-N14-C15 51°; C1 on C2 axial; C5 on C4 axial; C8 on C4 equatorial; C10 on C11 equatorial; N14 on C13 equatorial	0.000
2	C3-C4-C5-N6 -134°; C4-C5-N6-H23 12°; C12-C13-N14-C15 53°; C1 on C2 axial; C5 on C4 axial; C8 on C4 equatorial; C10 on C11 equatorial; N14 on C13 equatorial	0.067
3	C3-C4-C5-N6 59°; C4-C5-N6-H23 -5°; C12-C13-N14-C15 -34°; C1 on C2 axial; C5 on C4 axial; C8 on C4 equatorial; C10 on C11 equatorial; N14 on C13 equatorial	0.068
4	C3-C4-C5-N6 60°; C4-C5-N6-H23 -11°; C12-C13-N14-C15 -49°; C1 on C2 axial; C5 on C4 axial; C8 on C4 equatorial; C10 on C11 equatorial; N14 on C13 equatorial	0.092

C[C@@H]1C[C@@]2(C(N)=O)CCC[C@@H]2C[C@H]1N(C)C

conformer	shape	ΔE (eV)
1	C3-C4-C5-N6 56°; C4-C5-N6-H23 7°; C12-C13-N14-C15 -167°; C1 on C2 axial; C5 on C4 axial; C8 on C4 equatorial; C10 on C11 equatorial; N14 on C13 axial	0.000
2	C3-C4-C5-N6 50°; C4-C5-N6-H23 170°; C12-C13-N14-C15 63°	0.086
3	C3-C4-C5-N6 144°; C4-C5-N6-H23 -179°; C12-C13-N14-C15 65°	0.110
4	C3-C4-C5-N6 59°; C4-C5-N6-H23 -9°; C12-C13-N14-C15 59°; C1 on C2 axial; C5 on C4 axial; C8 on C4 equatorial; C10 on C11 equatorial; N14 on C13 axial	0.153